Bond strengths, computed (isolated molecules, 298.15 K, ±1.9 kJ/mol)

**N#CCSCN**

bond	radicals formed	bond dissociation enthalpy (kJ/mol)
C-C	[C]#N + [CH2]SCN	465
N-H	N#CCSC[NH] + [H]	425
C-H	N#CCS[CH]N + [H]	374
C-H	N#C[CH]SCN + [H]	349
C-N	[CH2]SCC#N + [NH2]	341
C-S	N#CC[S] + [CH2]N	296
C-S	[CH2]C#N + NC[S]	273

**N#CCSCO**

bond	radicals formed	bond dissociation enthalpy (kJ/mol)
C-C	[C]#N + [CH2]SCO	468
O-H	N#CCSC[O] + [H]	446
C-H	N#CCS[CH]O + [H]	386
C-O	[CH2]SCC#N + [OH]	375
C-H	N#C[CH]SCO + [H]	365
C-S	N#CC[S] + [CH2]O	312
C-S	[CH2]C#N + OC[S]	274

**N#CCSCS**

bond	radicals formed	bond dissociation enthalpy (kJ/mol)
C-C	[C]#N + [CH2]SCS	469
C-H	N#CCS[CH]S + [H]	385
S-H	N#CCSC[S] + [H]	367
C-H	N#C[CH]SCS + [H]	358
C-S	N#CC[S] + [CH2]S	294
C-S	[CH2]SCC#N + [SH]	289
C-S	[CH2]C#N + [S]CS	275

**NC(=O)CSCC1CC1**

bond	radicals formed	bond dissociation enthalpy (kJ/mol)
N-H	[NH]C(=O)CSCC1CC1 + [H]	474
C-H	NC(=O)CSCC1[CH]C1 + [H]	455
C-H	NC(=O)CSC[C]1CC1 + [H]	449
C-N	[NH2] + O=[C]CSCC1CC1	421
C-H	NC(=O)CS[CH]C1CC1 + [H]	391
C-C	[CH2]SCC(N)=O + [CH]1CC1	390
C-H	NC(=O)[CH]SCC1CC1 + [H]	376
C-C	N[C]=O + [CH2]SCC1CC1	343
C-S	NC(=O)C[S] + [CH2]C1CC1	305
C-S	[CH2]C(N)=O + [S]CC1CC1	303

**NC(=O)CSCC=O**

bond	radicals formed	bond dissociation enthalpy (kJ/mol)
N-H	[NH]C(=O)CSCC=O + [H]	480
C-N	[NH2] + O=[C]CSCC=O	419
C-H	NC(=O)[CH]SCC=O + [H]	382
C-H	NC(=O)CSC[C]=O + [H]	380
C-H	NC(=O)CS[CH]C=O + [H]	346
C-C	N[C]=O + [CH2]SCC=O	342
C-C	[CH2]SCC(N)=O + [CH]=O	323
C-S	[CH2]C(N)=O + O=CC[S]	305
C-S	NC(=O)C[S] + [CH2]C=O	284

**NC(=O)CSCF**

bond	radicals formed	bond dissociation enthalpy (kJ/mol)
N-H	[NH]C(=O)CSCF + [H]	474
C-F	[CH2]SCC(N)=O + [F]	439
C-N	[NH2] + O=[C]CSCF	420
C-H	NC(=O)CS[CH]F + [H]	406
C-H	NC(=O)[CH]SCF + [H]	380
C-C	N[C]=O + [CH2]SCF	340
C-S	NC(=O)C[S] + [CH2]F	315
C-S	[CH2]C(N)=O + FC[S]	296

**NCCSCC(=O)O**

bond	radicals formed	bond dissociation enthalpy (kJ/mol)
C-O	NCCSC[C]=O + [OH]	450
O-H	NCCSCC([O])=O + [H]	443
N-H	[NH]CCSCC(=O)O + [H]	420
C-H	NC[CH]SCC(=O)O + [H]	393
C-H	N[CH]CSCC(=O)O + [H]	373
C-H	NCCS[CH]C(=O)O + [H]	354
C-N	[NH2] + [CH2]CSCC(=O)O	354
C-C	[CH2]SCCN + O=[C]O	349
C-C	[CH2]N + [CH2]SCC(=O)O	319
C-S	[CH2]CN + O=C(O)C[S]	318
C-S	NCC[S] + [CH2]C(=O)O	284

**NCCSCC(N)=O**

bond	radicals formed	bond dissociation enthalpy (kJ/mol)
N-H	[NH]C(=O)CSCCN + [H]	472
N-H	[NH]CCSCC(N)=O + [H]	420
C-N	NCCSC[C]=O + [NH2]	418
C-H	NC[CH]SCC(N)=O + [H]	392
C-H	N[CH]CSCC(N)=O + [H]	372
C-H	NCCS[CH]C(N)=O + [H]	372
C-N	[NH2] + [CH2]CSCC(N)=O	358
C-C	[CH2]SCCN + N[C]=O	339
C-C	[CH2]N + [CH2]SCC(N)=O	321
C-S	[CH2]CN + NC(=O)C[S]	317
C-S	NCC[S] + [CH2]C(N)=O	299